Binding of pairs of molecules, computed (isolated molecules, best geometry found, against the relaxed molecules far apart, machine-learned potential, ±0.4 kJ/mol)

pair: binding energy (kJ/mol) | closest contact
C#C[C@@H](C)C=O with C: 5.8 | H···H 2.67 Å
C#C/C=C/Cl with S: 11.2 | C···H 2.71 Å
C#CCCO[SiH3] with CNC: 16.3 | H···N 2.19 Å
[C-]#[N+]CCC#C with CN(C)C: 22.4 | H···H 2.54 Å
CBOC with c1cc[nH]c1: 23.3 | O···H 1.98 Å
C#CCOC=O with Nc1ccccc1: 24.6 | O···H 2.19 Å
CN(C)CCF with c1cnc[nH]1: 25.6 | N···H 2.37 Å
CSC=O with c1cnc[nH]1: 28.0 | O···H 1.98 Å
[SiH3][C@@H]1CCN=N1 with CC(C)=O: 28.4 | H···O 2.59 Å
C=C(C)O with COC: 32.5 | H···O 1.82 Å
C[N+](C)(C)C with O=CC=O: 39.8 | H···O 2.39 Å
O=C/C=C/F with F: 40.6 | O···H 1.69 Å

17
C#C[C@@H](C)C=O and C, binding energy 5.8 kJ/mol
C 1.674 -1.887 -0.207
C 0.723 -1.471 0.405
C -0.448 -0.942 1.105
C -0.164 0.356 1.849
C -1.586 -0.794 0.104
O -2.285 0.184 0.031
H 2.518 -2.255 -0.736
H -0.785 -1.710 1.812
H 0.169 1.123 1.153
H -1.068 0.710 2.338
H 0.612 0.197 2.594
H -1.741 -1.661 -0.559
C 0.476 1.632 -1.977
H 0.441 0.997 -2.859
H 0.734 2.645 -2.270
H -0.497 1.630 -1.493
H 1.226 1.247 -1.291

11
C#C/C=C/Cl and S, binding energy 11.2 kJ/mol
C -1.003 -1.731 -1.021
C -0.234 -0.803 -1.095
C 0.697 0.268 -1.202
C 0.554 1.394 -0.497
Cl 1.678 2.686 -0.616
H -1.686 -2.542 -0.961
H 1.537 0.149 -1.873
H -0.255 1.566 0.196
S -0.895 -0.102 2.694
H 0.435 -0.096 2.827
H -0.829 -0.789 1.547

24
C#CCCO[SiH3] and CNC, binding energy 16.3 kJ/mol
C -1.243 -0.036 -0.919
C -0.693 -0.847 -1.623
C 0.009 -1.826 -2.450
C 1.360 -2.206 -1.864
O 1.178 -2.886 -0.636
Si 1.833 -2.355 0.767
H -1.719 0.688 -0.287
H -0.595 -2.729 -2.546
H 0.160 -1.422 -3.452
H 1.882 -2.872 -2.552
H 1.967 -1.305 -1.732
H 3.307 -2.472 0.738
H 1.284 -3.209 1.829
H 1.500 -0.937 1.009
C -0.895 3.231 0.464
N -1.714 2.290 1.212
C -0.934 1.578 2.214
H -1.519 3.797 -0.224
H -0.165 2.674 -0.123
H -0.348 3.933 1.105
H -2.471 2.785 1.663
H -1.588 0.943 2.807
H -0.383 2.247 2.887
H -0.210 0.937 1.710